Computed heats of reaction (isolated molecules, 298.15 K, ±3 kJ/mol):

reaction	heat of reaction (kJ/mol)
NC(C=O)C(=O)OCF + methane (C) = acetaldehyde (CC=O) + NCC(=O)OCF	8.4
NC(C=O)C(=O)OCF + hydrogen cyanide (C#N) = N#CC(O)C(N)C(=O)OCF	-68.7
NC(C=O)C(=O)OCF + methane (C) = CC(=O)OCF + NCC=O	7.3
NC(C=O)C(=O)OCF + hydroxylamine (NO) = NC(C=NO)C(=O)OCF + water (O)	-52.1
NC(C=O)C(=O)OCF + hydrogen ([H][H]) = NC(CO)C(=O)OCF	-87.5
NC(C=O)C(=O)OCF + methylamine (CN) = CN=CC(N)C(=O)OCF + water (O)	-25.0
NC(C=O)C(=O)OCF + water (O) = NC(C=O)C(=O)O + OCF	-10.5
NC(C=O)C(=O)OCF + hydrogen peroxide (OO) = NC(C(=O)O)C(=O)OCF + water (O)	-365.7